# Calculated bonds broken and formed (gas phase, 298.15 K, bond dissociation enthalpies in kcal/mol, machine-learned potential, ±0.5 kcal/mol)

NC(=O)c1ccc(Br)cc1C(=O)O + CCl -> Cc1cc(Br)ccc1C(N)=O + O=C(O)Cl
Broken: C-C in NC(=O)c1ccc(Br)cc1C(=O)O 100.2, C-Cl in CCl 83.6
Formed: C-C in Cc1cc(Br)ccc1C(N)=O 100.7, C-Cl in O=C(O)Cl 84.1
ΔH = 183.8 - 184.8 = -1.0 kcal/mol

CCC1C=C1 + O -> OC1C=C1 + CC
Broken: C-C in CCC1C=C1 89.3, O-H in O 118.6
Formed: C-O in OC1C=C1 99.4, C-H in CC 101.0
ΔH = 207.9 - 200.4 = 7.5 kcal/mol